# Calculated conformers of COC/C=C/C=C/C=C/OC(C)=O (isolated molecules, atoms numbered as in the SMILES, hydrogens last, machine-learned potential, ±0.1 kcal/mol)

conformer: shape, energy above the lowest (kcal/mol)
1: C1-O2-C3-C4 70°; O2-C3-C4-C5 -122°; C4-C5-C6-C7 180°; C6-C7-C8-C9 -180°; C8-C9-O10-C11 180°, 0.00
2: C1-O2-C3-C4 178°; O2-C3-C4-C5 125°; C4-C5-C6-C7 180°; C6-C7-C8-C9 180°; C8-C9-O10-C11 -179°, 0.37
3: C1-O2-C3-C4 81°; O2-C3-C4-C5 11°; C4-C5-C6-C7 -180°; C6-C7-C8-C9 -180°; C8-C9-O10-C11 -180°, 0.71
4: C1-O2-C3-C4 -73°; O2-C3-C4-C5 -117°; C4-C5-C6-C7 179°; C6-C7-C8-C9 179°; C8-C9-O10-C11 178°, 1.52
5: C1-O2-C3-C4 180°; O2-C3-C4-C5 1°; C4-C5-C6-C7 -180°; C6-C7-C8-C9 180°; C8-C9-O10-C11 -1°, 3.48